## Enthalpies of isomers (computed, gas phase, 298.15 K)

### C3H5F5OSi (±1.9 kJ/mol)

isomer	ΔH relative to the lowest isomer listed (kJ/mol)
FC(F)CO[SiH2]C(F)(F)F	0
FC(F)[SiH2]COC(F)(F)F	106

### C15H16N4O (±1.3 kJ/mol)

isomer	ΔH relative to the lowest isomer listed (kJ/mol)
N#Cc1cccc(C(=O)N2C[C@H](C#N)CCC[C@H]2N)c1	0
N#Cc1cccc(C(=O)N2C[C@H](C#N)CCC[C@@H]2N)c1	5

### C5H5FN2O2S2 (±0.9 kJ/mol)

isomer	ΔH relative to the lowest isomer listed (kJ/mol)
NS(=O)(=O)/C=C/c1csnc1F	0
NS(=O)(=O)/C=C\c1csnc1F	14